Calculated enthalpies of isomers (isolated molecules, 298.15 K)

C5H8F3NO3 (±0.9 kJ/mol):

isomer	ΔH relative to the lowest isomer listed (kJ/mol)
COC/C(COC(F)(F)F)=N\O	0.0
COC/C(COC(F)(F)F)=N/O	2.2

C19H22N2 (±4 kJ/mol):

isomer	ΔH relative to the lowest isomer listed (kJ/mol)
c1cc2c(c(NC[C@H]3CCc4ccncc43)c1)CCCC2	0.0
CNc1cccc([C@H](C)[C@@H](C#N)[C@@H](C)c2ccccc2)c1	29.5
C(=N\[C@H]1CCNC1)/c1cccc(CCc2ccccc2)c1	79.4